Computed electron affinities of radicals (gas phase, 298.15 K, machine-learned potential, ±0.6 kcal/mol):

radical,anion,electron affinity (kcal/mol)
C=Cc1nc2ccc(C[O])cc2[nH]1,C=Cc1nc2ccc(C[O-])cc2[nH]1,52.4
C=CC1=Nc2ccc(CO)cc2[N]1,C=Cc1nc2ccc(CO)cc2[n-]1,74.9